# Enthalpies of isomers (calculated, isolated molecules, 298.15 K)

## C5H10FNO (±0.18 kcal/mol)

isomer: relative enthalpy (kcal/mol)
CO/C(C)=N/CCF: 0.0
CO/C(C)=N\CCF: 4.5

## C14H15NO (±0.3 kcal/mol)

C=C(CO/C=C\CC#N)Cc1ccccc1: 0.0
C=C(CO/C=C/CC#N)Cc1ccccc1: 0.3

## C7H11ClO2 (±0.2 kcal/mol)

COC(=O)[C@H]1CC[C@@H](Cl)C1: 1.0
COC(=O)[C@H]1CC[C@H](Cl)C1: 0.0

## C6H8F3NO2 (±0.5 kcal/mol)

NC[C@H]1C[C@H](C(F)(F)F)OC1=O: 0.0
C[C@]1([N+](=O)[O-])CC[C@@H]1C(F)(F)F: 77.0
O=C(O)N(C1CCC1)C(F)(F)F: 11.9
CN(C)C(=O)CC(=O)C(F)(F)F: 16.1

## C6H13NOSi (±0.19 kcal/mol)

CC(=O)/N=C\[Si](C)(C)C: 0.1
CC(=O)/N=C/[Si](C)(C)C: 0.0

## C7H13F3N2O (±0.6 kcal/mol)

CCNC(=O)[C@H](CN)CC(F)(F)F: 4.5
CC(C)CNC(=O)NCC(F)(F)F: 0.0
CN(C)N1CCO[C@H](C(F)(F)F)C1: 62.4

## C8H13BO2 (±0.2 kcal/mol)

OB(O)/C=C/C=C\C1CCC1: 1.3
OB(O)/C=C\C=C\C1CCC1: 1.4
OB(O)/C=C/C=C/C1CCC1: 0.0

## C15H27NO3S2 (±0.9 kcal/mol)

O=S(=O)([C@H]1CC[C@@H]2CCSCC[C@H]2C1)[C@H](CO)N1CCC1: 40.7
C[C@H]1C[C@@H]2SCNC[C@H]2C[C@H](S(=O)(=O)C2CCC2)[C@@H]1CO: 36.2
O=S(=O)(NC1(CO)CCCCC1)[C@]12CCCC[C@H]1CSC2: 0.0
CC(=O)[C@H]1CCC[C@H]2CC[C@@](C(C)C)(S(=O)(=O)CS)N[C@@H]21: 5.9